**Conformers (computed, isolated molecules, atoms numbered as in the SMILES, hydrogens last, ±0.4 kJ/mol)**

C=C[C@]1(NC)CCC[C@H]2OCCC[C@H]21

conformer,shape,ΔE (kJ/mol)
1,C1-C2-C3-N4 -104°; C2-C3-N4-C5 60°; C2 on C3 axial; N4 on C3 equatorial; O10 on C9 equatorial; C13 on C14 axial; C8 on C9 axial; C3 on C14 equatorial,0.0
2,C1-C2-C3-N4 45°; C2-C3-N4-C5 55°; C2 on C3 axial; N4 on C3 equatorial; O10 on C9 equatorial; C13 on C14 axial; C8 on C9 axial; C3 on C14 equatorial,7.1
3,C1-C2-C3-N4 -91°; C2-C3-N4-C5 -49°; C2 on C3 axial; N4 on C3 equatorial; O10 on C9 equatorial; C13 on C14 axial; C8 on C9 axial; C3 on C14 equatorial,13.3
4,C1-C2-C3-N4 -109°; C2-C3-N4-C5 -152°; C2 on C3 axial; N4 on C3 equatorial; O10 on C9 equatorial; C13 on C14 axial; C8 on C9 axial; C3 on C14 equatorial,17.8
5,C1-C2-C3-N4 134°; C2-C3-N4-C5 -65°,24.7

C=C[C@]1(NC)CCC[C@@H]2OCCC[C@@H]21

conformer,shape,ΔE (kJ/mol)
1,C1-C2-C3-N4 114°; C2-C3-N4-C5 64°; C2 on C3 equatorial; N4 on C3 axial; O10 on C9 equatorial; C13 on C14 axial; C8 on C9 axial; C3 on C14 equatorial,0.0
2,C1-C2-C3-N4 114°; C2-C3-N4-C5 -62°; C2 on C3 axial; N4 on C3 equatorial; O10 on C9 axial; C13 on C14 equatorial; C8 on C9 equatorial; C3 on C14 axial,8.9
3,C1-C2-C3-N4 -19°; C2-C3-N4-C5 -65°,15.5
4,C1-C2-C3-N4 124°; C2-C3-N4-C5 -61°,16.5

FC/N=C\Br

conformer,shape,ΔE (kJ/mol)
1,F1-C2-N3-C4 -180°,0.0
2,F1-C2-N3-C4 -73°,11.8

8
FC/N=C\Br conformer 1, 0.0 kJ/mol
F 1.99 -1.05 0.33
C 0.99 -0.12 0.24
N -0.20 -0.78 -0.20
C -1.26 -0.14 -0.36
Br -1.48 1.75 -0.08
H 1.29 0.64 -0.48
H 0.85 0.32 1.23
H -2.18 -0.60 -0.69

8
FC/N=C\Br conformer 2, 11.8 kJ/mol
F 0.99 -1.19 -0.90
C -0.18 -0.48 -0.93
N 0.02 0.81 -0.33
C 0.15 0.91 0.91
Br 0.11 -0.52 2.19
H -0.47 -0.35 -1.97
H -0.94 -1.05 -0.39
H 0.31 1.86 1.40